Calculated enthalpies of isomers (isolated molecules, 298.15 K)

**C16H14 (±0.7 kcal/mol)**

isomer	relative enthalpy (kcal/mol)
Cc1ccc(C=C=Cc2ccccc2)cc1	0.0
Cc1ccc(CC#Cc2ccccc2)cc1	4.0
Cc1ccc(C2=C[C@H]2c2ccccc2)cc1	18.2
C1=C(Cc2ccccc2)[C@H]1c1ccccc1	23.3

**C12H20FNO5 (±0.8 kcal/mol)**

isomer	relative enthalpy (kcal/mol)
COC(=O)[C@]1(C(=O)O)C[C@](N)(OC)CCCC[C@H]1F	0.0
COC(=O)[C@H]1CC[C@H](C(=O)OC)N(CCO)[C@@H](F)C1	3.2

**C12H14N2O2 (±0.3 kcal/mol)**

isomer	relative enthalpy (kcal/mol)
CC(C)/N=C/C=C/c1ccc([N+](=O)[O-])cc1	0.0
CC(C)/N=C/C=C\c1ccc([N+](=O)[O-])cc1	3.1
CC(C)/N=C\C=C\c1ccc([N+](=O)[O-])cc1	4.1
CC(C)/N=C\C=C/c1ccc([N+](=O)[O-])cc1	7.1

**C18H31NO3Si (±0.3 kcal/mol)**

isomer	relative enthalpy (kcal/mol)
COC(=O)[C@H]1CC[C@H]([Si](C)(C)CN)[C@H](C#CC2CCCCC2)O1	0.0
COC(=O)[C@H]1CC[C@H]([Si](C)(C)CN)[C@@H](C#CC2CCCCC2)O1	0.1
COC(=O)[C@H]1CC[C@@H]([Si](C)(C)CN)[C@@H](C#CC2CCCCC2)O1	1.2
COC(=O)[C@H]1CC[C@@H]([Si](C)(C)CN)[C@H](C#CC2CCCCC2)O1	1.4

**C10H12N4O4S (±0.8 kcal/mol)**

isomer	relative enthalpy (kcal/mol)
O=S(=O)(Nc1ccc2onnc2n1)C1(O)CCCC1	0.0
COc1cc([C@H](N)c2cnno2)nc(S(C)(=O)=O)c1	21.1
C[C@H]1CS[C@](C(=O)NCc2ccncn2)([N+](=O)[O-])O1	22.8
CN(C)c1cccc(S(=O)(=O)Nc2nonc2O)c1	28.8
O=[N+]([O-])c1[nH]c(S)cc1Cn1cc(CO)c(CO)n1	46.2
CO[C@](SC)(C(C)=O)C(=O)c1cnc(/C=N/O)nn1	50.8

**C11H15NO (±0.6 kcal/mol)**

isomer	relative enthalpy (kcal/mol)
CC(C)(Cc1ccccc1)C(N)=O	0.0
C[C@H](CCC(N)=O)c1ccccc1	1.2
C[C@H](CCc1ccccc1)C(N)=O	1.2
C[C@H](CC(N)=O)Cc1ccccc1	1.3
CC(C)(CC(N)=O)c1ccccc1	1.5
CC(=O)NC[C@H](C)c1ccccc1	4.8
C=CC[C@H](C=C)OC/C=C/CC#N	78.4
C=C[C@H](CC#N)OC/C=C/C1CC1	82.6